Computed isomers (gas phase, 298.15 K):

**C11H13F2N (±0.01 eV)**

isomer: relative enthalpy (eV)
- CN(C)/C=C/c1cccc(C(F)F)c1: 0.000
- CN(C)/C=C\c1cccc(C(F)F)c1: 0.177

**C10H15NO2Si (±0.03 eV)**

- CC(=O)N[SiH2]OCc1ccc(C)cc1: 0.000
- CC(=O)Oc1cccnc1[Si](C)(C)C: 1.238
- COC(=O)c1ncccc1[Si](C)(C)C: 1.317
- CC#C[C@H]1C(=O)NC(=O)[C@@H]1[Si](C)(C)C: 1.812
- CC(C)C[SiH2]c1ccc([N+](=O)[O-])cc1: 4.849

**C8H14ClF2N (±0.01 eV)**

- FC(F)N[C@H]1CCC[C@H](Cl)CC1: 0.000
- FC(F)N[C@H]1CCC[C@@H](Cl)CC1: 0.033

**C7H10F2O2S (±0.01 eV)**

- C=CO[C@H](/C=C/C(F)F)[S@@](C)=O: 0.000
- C=CO[C@H](/C=C/C(F)F)[S@](C)=O: 0.021
- C=CO[C@H](/C=C\C(F)F)[S@](C)=O: 0.047
- C=CO[C@H](/C=C\C(F)F)[S@@](C)=O: 0.077